Geometry, computed (gas phase, Å, at the energy minimum)

COCC(CC(=O)O)(OC)OC, C7H14O5:

Rotational constants (GHz): 1.302, 0.636, 0.569

26
COCC(CC(=O)O)(OC)OC
H 1.8227 -0.3553 2.1546
H -0.9170 0.6972 2.3134
H -3.2352 0.3809 -2.5716
C 1.9132 -1.9094 -0.3570
H 0.3429 -1.2065 -1.5796
H -3.0218 1.7782 -1.4930
C 1.0754 -0.7631 -0.9021
H -2.2460 0.1623 1.2437
C -2.5055 1.0460 -2.1207
H -0.0563 1.5906 -1.4474
O -0.4195 -0.7574 0.9196
C 0.2869 0.1217 0.0653
O 3.0055 -2.1616 -0.7880
C -1.3612 -0.1521 1.7959
H 2.5420 1.2676 2.1410
O 1.0679 1.0265 0.7910
H 2.9421 0.1177 0.8533
H 1.7397 -0.1328 -1.4878
O 1.3460 -2.6722 0.5866
O -1.6301 0.2493 -1.3524
H -1.6389 -0.9138 2.5176
C -0.6527 1.0308 -0.7192
H 0.5152 -2.2444 0.8576
C 2.1537 0.4669 1.5201
H -1.1044 1.7547 -0.0331
H -1.9642 1.5782 -2.9078

COCC(CC(=O)OC)(OC)OC, C8H16O5:

Rotational constants (GHz): 1.081, 0.612, 0.534

29
COCC(CC(=O)OC)(OC)OC
H -0.1779 2.0391 -1.1069
C 1.4823 1.8961 1.0494
H -0.9025 1.5616 2.9664
H -2.1678 -0.6446 0.5979
O -1.0281 -2.1246 -1.1215
H -0.9304 -0.9510 1.8485
O 0.5836 -2.3040 0.4304
O 0.6973 0.7315 1.2572
H -0.1718 -0.5370 -3.1018
C -0.5287 -1.7694 -0.0808
H 1.4932 -2.7834 -1.3650
H 1.9294 1.8896 0.0554
H 1.6066 -0.4790 -3.1226
C -0.3288 0.9669 -0.9497
H -2.4602 0.8357 2.5053
C -1.1014 -0.6944 0.8056
H -1.2517 0.6725 -1.4581
C -1.7711 1.6605 2.3154
H -2.2780 2.5975 2.5244
C 1.2222 -3.2553 -0.4237
H 0.8880 2.8007 1.1841
O -1.3858 1.7136 0.9523
O 0.7659 0.2231 -1.4252
H 0.5607 -4.0947 -0.6216
C -0.5019 0.6938 0.5418
H 0.6744 1.0168 -3.3399
C 0.7064 0.0518 -2.8255
H 2.2687 1.8665 1.7972
H 2.1075 -3.5799 0.1109